Computed vibrations (gas phase, harmonic)

**C[Si](C)(C)c1ccccc1OC(=O)CNCc1cnoc1, C15H20N2O3Si**

Harmonic vibrations (cm^-1): 17, 22, 27, 36, 48, 60, 73, 88, 114, 128, 131, 146, 155, 179, 190, 195, 212, 219, 231, 254, 272, 306, 313, 355, 374, 438, 455, 466, 525, 576, 607, 612, 630, 649, 678, 689, 697, 701, 704, 733, 756, 769, 773, 780, 814, 840, 854, 862, 864, 871, 881, 888, 904, 929, 936, 954, 969, 994, 1002, 1033, 1056, 1098, 1117, 1147, 1149, 1176, 1180, 1193, 1202, 1218, 1240, 1280, 1283, 1285, 1289, 1295, 1309, 1317, 1379, 1405, 1414, 1457, 1459, 1463, 1464, 1466, 1472, 1472, 1479, 1485, 1508, 1514, 1517, 1615, 1644, 1666, 1813, 3002, 3028, 3029, 3030, 3050, 3051, 3097, 3108, 3109, 3111, 3114, 3121, 3122, 3179, 3191, 3203, 3213, 3254, 3269, 3518
Zero-point energy: 863.1 kJ/mol
Entropy at 298.15 K (vibrations below 60 cm^-1 counted as 60): 664.7 J/(mol K)
Rotational constants (GHz): 0.520, 0.127, 0.115

**CP(C)c1ccc2cnoc2c1, C9H10NOP**

Harmonic vibrations (cm^-1): 37, 85, 148, 193, 207, 237, 240, 271, 292, 326, 373, 431, 434, 578, 617, 629, 683, 708, 731, 764, 794, 819, 829, 877, 886, 890, 891, 918, 942, 952, 968, 973, 1086, 1156, 1204, 1245, 1270, 1315, 1329, 1331, 1372, 1424, 1467, 1470, 1478, 1483, 1512, 1530, 1635, 1655, 3028, 3031, 3118, 3120, 3129, 3130, 3172, 3202, 3218, 3251
Zero-point energy: 449.1 kJ/mol
Entropy at 298.15 K (vibrations below 60 cm^-1 counted as 60): 431.3 J/(mol K)
Rotational constants (GHz): 2.053, 0.483, 0.413

**C#C[C@]1(/C=N/O)CC[C@@H](Br)C[C@@](F)([C@@H](C)Nc2ccns2)C1, C15H19BrFN3OS**

Harmonic vibrations (cm^-1): 25, 26, 33, 40, 64, 74, 84, 118, 121, 124, 150, 170, 189, 202, 211, 225, 240, 256, 273, 278, 295, 341, 372, 385, 392, 407, 422, 444, 466, 488, 502, 515, 532, 555, 585, 604, 620, 646, 651, 661, 695, 712, 736, 761, 769, 780, 827, 845, 851, 881, 890, 922, 923, 952, 968, 981, 1001, 1012, 1036, 1063, 1070, 1081, 1103, 1127, 1130, 1161, 1180, 1188, 1207, 1224, 1234, 1262, 1275, 1287, 1306, 1314, 1316, 1330, 1338, 1350, 1374, 1383, 1385, 1406, 1411, 1420, 1436, 1479, 1487, 1490, 1492, 1501, 1502, 1510, 1520, 1584, 1699, 2170, 3040, 3045, 3048, 3053, 3054, 3091, 3098, 3106, 3112, 3122, 3127, 3128, 3132, 3148, 3196, 3227, 3461, 3572, 3840
Zero-point energy: 853.7 kJ/mol
Entropy at 298.15 K (vibrations below 60 cm^-1 counted as 60): 660.8 J/(mol K)
Rotational constants (GHz): 0.239, 0.132, 0.100

**CC(C)(C)c1c(Oc2ncsn2)c[nH]c1C(F)F, C11H13F2N3OS**

Harmonic vibrations (cm^-1): 18, 42, 51, 72, 90, 103, 154, 161, 196, 236, 248, 252, 282, 293, 306, 326, 363, 374, 391, 402, 413, 479, 502, 515, 540, 582, 610, 649, 669, 719, 726, 745, 781, 794, 820, 858, 861, 868, 880, 947, 958, 967, 991, 1025, 1057, 1060, 1068, 1103, 1127, 1169, 1247, 1251, 1263, 1275, 1295, 1348, 1352, 1384, 1393, 1400, 1400, 1429, 1450, 1468, 1487, 1499, 1505, 1508, 1516, 1520, 1534, 1549, 1565, 1631, 3030, 3031, 3035, 3101, 3103, 3107, 3119, 3135, 3144, 3167, 3234, 3326, 3686
Zero-point energy: 624.1 kJ/mol
Entropy at 298.15 K (vibrations below 60 cm^-1 counted as 60): 552.0 J/(mol K)
Rotational constants (GHz): 0.731, 0.210, 0.173

**Cc1ccc(C/C(=N/O)c2ccncc2)cc1, C14H14N2O**

Harmonic vibrations (cm^-1): 15, 23, 27, 34, 54, 96, 154, 184, 213, 278, 287, 321, 352, 380, 388, 412, 414, 463, 478, 509, 538, 615, 652, 674, 683, 723, 749, 760, 774, 825, 840, 852, 866, 886, 923, 962, 980, 984, 991, 1003, 1008, 1014, 1041, 1065, 1090, 1099, 1113, 1130, 1188, 1202, 1226, 1242, 1244, 1250, 1315, 1319, 1332, 1351, 1357, 1395, 1418, 1441, 1444, 1477, 1497, 1502, 1530, 1555, 1599, 1625, 1644, 1665, 1699, 3039, 3051, 3106, 3112, 3128, 3165, 3167, 3172, 3177, 3181, 3184, 3196, 3218, 3841
Zero-point energy: 659.0 kJ/mol
Entropy at 298.15 K (vibrations below 60 cm^-1 counted as 60): 522.7 J/(mol K)
Rotational constants (GHz): 0.688, 0.328, 0.269

**Cc1ccc(C/C(=N\O)c2ccncc2)cc1, C14H14N2O**

Harmonic vibrations (cm^-1): 19, 25, 32, 40, 81, 120, 137, 182, 229, 294, 299, 338, 367, 385, 391, 413, 416, 457, 466, 492, 542, 637, 650, 658, 678, 713, 752, 771, 788, 829, 838, 852, 860, 888, 939, 959, 982, 984, 988, 1006, 1009, 1012, 1041, 1065, 1090, 1099, 1114, 1133, 1203, 1208, 1222, 1244, 1246, 1256, 1302, 1316, 1335, 1355, 1366, 1417, 1418, 1440, 1446, 1488, 1497, 1502, 1534, 1555, 1596, 1623, 1644, 1665, 1681, 3039, 3066, 3106, 3118, 3128, 3162, 3171, 3173, 3177, 3181, 3190, 3207, 3221, 3840
Zero-point energy: 660.4 kJ/mol
Entropy at 298.15 K (vibrations below 60 cm^-1 counted as 60): 518.3 J/(mol K)
Rotational constants (GHz): 0.731, 0.291, 0.236